# Bond dissociation enthalpy by substituent (calculated, isolated molecules, 298.15 K, ±0.02 eV)

substituent	molecule	product	bond dissociation enthalpy (eV)
phenyl	CN(C)c1nc(-c2ccccc2)c[nH]1	CN(C)c1nc(-c2ccccc2)[c][nH]1 + [H]	4.950
aminomethyl	CN(C)c1nc(CN)c[nH]1	CN(C)c1nc(CN)[c][nH]1 + [H]	5.099
trifluoromethyl	CN(C)c1nc(C(F)(F)F)c[nH]1	CN(C)c1nc(C(F)(F)F)[c][nH]1 + [H]	5.270
carboxy	CN(C)c1nc(C(=O)O)c[nH]1	CN(C)c1nc(C(=O)O)[c][nH]1 + [H]	5.301
nitro	CN(C)c1nc([N+](=O)[O-])c[nH]1	CN(C)c1nc([N+](=O)[O-])[c][nH]1 + [H]	5.315

substituent	molecule	product	bond dissociation enthalpy (eV)
cyclopropyl	CC(C)c1cccc(NCC2CC2)c1	CC(C)c1c[c]cc(NCC2CC2)c1 + [H]	4.858
acetyl	CC(=O)CNc1cccc(C(C)C)c1	CC(=O)CNc1c[c]cc(C(C)C)c1 + [H]	4.861
vinyl	C=CCNc1cccc(C(C)C)c1	C=CCNc1c[c]cc(C(C)C)c1 + [H]	4.866
hydroxy	CC(C)c1cccc(NCO)c1	CC(C)c1c[c]cc(NCO)c1 + [H]	4.871
nitro	CC(C)c1cccc(NC[N+](=O)[O-])c1	CC(C)c1c[c]cc(NC[N+](=O)[O-])c1 + [H]	4.884

substituent	molecule	product	bond dissociation enthalpy (eV)
bromo	O=C(CBr)OCOc1ccccc1	O=C(CBr)O[CH]Oc1ccccc1 + [H]	4.292
H	CC(=O)OCOc1ccccc1	CC(=O)O[CH]Oc1ccccc1 + [H]	4.293
amino	NCC(=O)OCOc1ccccc1	NCC(=O)O[CH]Oc1ccccc1 + [H]	4.302
mercapto	O=C(CS)OCOc1ccccc1	O=C(CS)O[CH]Oc1ccccc1 + [H]	4.326
acetyl	CC(=O)CC(=O)OCOc1ccccc1	CC(=O)CC(=O)O[CH]Oc1ccccc1 + [H]	4.335